# Calculated conformers (gas phase, atoms numbered as in the SMILES, hydrogens last, ±0.4 kJ/mol)

## COc1c(N(C)C)cnc(NN)c1N(C)C

conformer: shape, energy above the lowest (kJ/mol)
- 1: C1-O2-C3-C4 -66°; C3-C4-N5-C6 -66°; N9-C10-N11-N12 18°; C10-N11-N12-H28 23°; C10-C13-N14-C15 136°, 0.0
- 2: C1-O2-C3-C4 -71°; C3-C4-N5-C6 -66°; N9-C10-N11-N12 -19°; C10-N11-N12-H28 88°; C10-C13-N14-C15 -141°, 0.1
- 3: C1-O2-C3-C4 -75°; C3-C4-N5-C6 165°; N9-C10-N11-N12 -125°; C10-N11-N12-H28 -75°; C10-C13-N14-C15 -149°, 18.9

## COc1c(N)ccc(C(F)F)c1SCCN

- 1: C1-O2-C3-C4 -93°; C3-C4-N5-H20 -157°; C7-C8-C9-F10 -96°; C8-C12-S13-C14 -86°; C12-S13-C14-C15 -65°, 0.0
- 2: C1-O2-C3-C4 -92°; C3-C4-N5-H20 -26°; C7-C8-C9-F10 23°; C8-C12-S13-C14 -121°; C12-S13-C14-C15 62°, 2.6
- 3: C1-O2-C3-C4 92°; C3-C4-N5-H20 26°; C7-C8-C9-F10 -88°; C8-C12-S13-C14 88°; C12-S13-C14-C15 67°, 5.1
- 4: C1-O2-C3-C4 -93°; C3-C4-N5-H20 -157°; C7-C8-C9-F10 -17°; C8-C12-S13-C14 -120°; C12-S13-C14-C15 65°, 6.8
- 5: C1-O2-C3-C4 -94°; C3-C4-N5-H20 -26°; C7-C8-C9-F10 17°; C8-C12-S13-C14 -101°; C12-S13-C14-C15 173°, 8.7

## COc1c(N)nc(O)nc1O[C@H](Cl)[C@H](CCl)OC

- 1: C1-O2-C3-C4 -108°; C3-C4-N5-H22 -164°; N6-C7-O8-H24 0°; N9-C10-O11-C12 -5°; C10-O11-C12-Cl13 -85°, 0.0
- 2: C1-O2-C3-C4 110°; C3-C4-N5-H22 18°; N6-C7-O8-H24 0°; N9-C10-O11-C12 -9°; C10-O11-C12-Cl13 -117°, 1.7
- 3: C1-O2-C3-C4 -108°; C3-C4-N5-H22 -165°; N6-C7-O8-H24 0°; N9-C10-O11-C12 -14°; C10-O11-C12-Cl13 -81°, 5.7
- 4: C1-O2-C3-C4 106°; C3-C4-N5-H22 166°; N6-C7-O8-H24 -180°; N9-C10-O11-C12 -8°; C10-O11-C12-Cl13 -82°, 7.7
- 5: C1-O2-C3-C4 111°; C3-C4-N5-H22 18°; N6-C7-O8-H24 -1°; N9-C10-O11-C12 -20°; C10-O11-C12-Cl13 -80°, 15.7

## COc1c(N)nc(O)nc1O[C@H](Cl)[C@@H](CCl)OC

- 1: C1-O2-C3-C4 105°; C3-C4-N5-H22 165°; N6-C7-O8-H24 -180°; N9-C10-O11-C12 0°; C10-O11-C12-Cl13 -86°, 0.0
- 2: C1-O2-C3-C4 115°; C3-C4-N5-H22 17°; N6-C7-O8-H24 -180°; N9-C10-O11-C12 -12°; C10-O11-C12-Cl13 -77°, 0.4
- 3: C1-O2-C3-C4 117°; C3-C4-N5-H22 17°; N6-C7-O8-H24 -1°; N9-C10-O11-C12 -18°; C10-O11-C12-Cl13 -77°, 0.9
- 4: C1-O2-C3-C4 -97°; C3-C4-N5-H22 -165°; N6-C7-O8-H24 -178°; N9-C10-O11-C12 -5°; C10-O11-C12-Cl13 -80°, 2.3
- 5: C1-O2-C3-C4 -113°; C3-C4-N5-H22 -166°; N6-C7-O8-H24 -178°; N9-C10-O11-C12 2°; C10-O11-C12-Cl13 -88°, 9.1

## COc1c(/N=C/OCc2nnsn2)nn(C#N)c1C

- 1: C1-O2-C3-C4 67°; C3-C4-N5-C6 148°; N5-C6-O7-C8 0°; C6-O7-C8-C9 65°; O7-C8-C9-N10 -144°, 0.0
- 2: C1-O2-C3-C4 64°; C3-C4-N5-C6 153°; N5-C6-O7-C8 0°; C6-O7-C8-C9 -65°; O7-C8-C9-N10 141°, 2.2
- 3: C1-O2-C3-C4 -63°; C3-C4-N5-C6 177°; N5-C6-O7-C8 0°; C6-O7-C8-C9 70°; O7-C8-C9-N10 -158°, 4.1
- 4: C1-O2-C3-C4 -17°; C3-C4-N5-C6 -149°; N5-C6-O7-C8 3°; C6-O7-C8-C9 -72°; O7-C8-C9-N10 152°, 4.1
- 5: C1-O2-C3-C4 -21°; C3-C4-N5-C6 -146°; N5-C6-O7-C8 2°; C6-O7-C8-C9 -71°; O7-C8-C9-N10 -21°, 6.7

## COc1c(/N=C/c2nnsn2)cc(C(=O)O)nc1Br

- 1: C1-O2-C3-C4 86°; C3-C4-N5-C6 63°; N5-C6-C7-N8 -176°; C12-C13-C14-O15 0°; C13-C14-O16-H25 0°; hydrogen bond O16-H···N17 2.00 Å, 0.0
- 2: C1-O2-C3-C4 35°; C3-C4-N5-C6 -144°; N5-C6-C7-N8 -6°; C12-C13-C14-O15 0°; C13-C14-O16-H25 0°; hydrogen bond O16-H···N17 2.01 Å, 3.5
- 3: C1-O2-C3-C4 -115°; C3-C4-N5-C6 57°; N5-C6-C7-N8 179°; C12-C13-C14-O15 2°; C13-C14-O16-H25 0°; hydrogen bond O16-H···N17 2.01 Å, 10.1
- 4: C1-O2-C3-C4 -88°; C3-C4-N5-C6 -60°; N5-C6-C7-N8 175°; C12-C13-C14-O15 1°; C13-C14-O16-H25 180°, 12.7